# Conformers, computed (gas phase, atoms numbered as in the SMILES, hydrogens last, machine-learned potential, ±0.1 kcal/mol)

## C[C@@]12CCN[C@H]([N+](=O)[O-])[C@@H]1CC[C@H](Br)C2

conformer	shape	relative energy (kcal/mol)
1	N5-C6-N7-O8 -169°; C1 on C2 axial; C15 on C2 equatorial; N7 on C6 equatorial; C11 on C10 axial; C1 on C2 equatorial; C3 on C2 axial; C6 on C10 equatorial; Br14 on C13 axial	0.00
2	N5-C6-N7-O8 139°	2.03
3	N5-C6-N7-O8 -168°	3.26
4	N5-C6-N7-O8 -128°	5.83

## C[C@@H](CF)OC(=O)CN

conformer	shape	relative energy (kcal/mol)
1	C1-C2-C3-F4 53°; C1-C2-O5-C6 159°; C2-O5-C6-O7 0°; O5-C6-C8-N9 -178°; C6-C8-N9-H18 59°	0.00
2	C1-C2-C3-F4 -173°; C1-C2-O5-C6 84°; C2-O5-C6-O7 -2°; O5-C6-C8-N9 160°; C6-C8-N9-H18 39°	1.06
3	C1-C2-C3-F4 -174°; C1-C2-O5-C6 84°; C2-O5-C6-O7 -2°; O5-C6-C8-N9 -25°; C6-C8-N9-H18 -61°	1.49
4	C1-C2-C3-F4 -63°; C1-C2-O5-C6 156°; C2-O5-C6-O7 0°; O5-C6-C8-N9 162°; C6-C8-N9-H18 156°	1.68
5	C1-C2-C3-F4 -174°; C1-C2-O5-C6 -64°; C2-O5-C6-O7 1°; O5-C6-C8-N9 179°; C6-C8-N9-H18 -60°	2.22

## C[C@@H](CCc1ccc2ccnnc2c1)c1cc(C(F)(F)F)cnn1

conformer	shape	relative energy (kcal/mol)
1	C1-C2-C3-C4 -177°; C2-C3-C4-C5 -77°; C3-C4-C5-C6 112°; C1-C2-C15-C16 -65°; C16-C17-C18-F19 110°	0.00
2	C1-C2-C3-C4 177°; C2-C3-C4-C5 50°; C3-C4-C5-C6 66°; C1-C2-C15-C16 102°; C16-C17-C18-F19 -6°	1.15
3	C1-C2-C3-C4 -159°; C2-C3-C4-C5 -58°; C3-C4-C5-C6 118°; C1-C2-C15-C16 111°; C16-C17-C18-F19 -19°	1.34
4	C1-C2-C3-C4 177°; C2-C3-C4-C5 53°; C3-C4-C5-C6 -117°; C1-C2-C15-C16 111°; C16-C17-C18-F19 172°	1.75
5	C1-C2-C3-C4 175°; C2-C3-C4-C5 53°; C3-C4-C5-C6 -120°; C1-C2-C15-C16 112°; C16-C17-C18-F19 160°	1.78

## C[N@@]1C[C@H]1C(N)=O

conformer	shape	relative energy (kcal/mol)
1	C3-C4-C5-N6 -165°; C4-C5-N6-H14 -176°	0.00
2	C3-C4-C5-N6 -29°; C4-C5-N6-H14 -172°	3.01